**Bonds broken and formed (calculated, gas phase, 298.15 K, bond dissociation enthalpies in kJ/mol, from a machine-learned potential, ±3 kJ/mol)**

COCC(=O)Nc1cccc(C(C)(C)C)c1 + S -> CC(C)(C)c1cccc(S)c1 + COCC(N)=O: ΔH 8.4 kJ/mol
  broken: C-N in COCC(=O)Nc1cccc(C(C)(C)C)c1 477.2, S-H in S 380.5
  formed: C-S in CC(C)(C)c1cccc(S)c1 366.4, N-H in COCC(N)=O 482.9